## Electron affinities of radicals, calculated (isolated molecules, 298.15 K, ±0.5 kcal/mol)

radical: anion, electron affinity (kcal/mol)
- C[C](N)C(=O)OCC1CC1: C[C-](N)C(=O)OCC1CC1, 21.7
- CC([NH])C(=O)OCC1CC1: CC([NH-])C(=O)OCC1CC1, 30.3
- C[C](N)C(=O)OCCO: C[C-](N)C(=O)OCCO, 31.4
- CC([NH])C(=O)OCCO: CC([NH-])C(=O)OCCO, 35.3
- CC(N)C(=O)OCC[O]: CC(N)C(=O)OCC[O-], 52.9